Calculated enthalpies of isomers (isolated molecules, 298.15 K)

C11H7F3N2O2 (±1.2 kJ/mol):

isomer: enthalpy above the lowest of these (kJ/mol)
N#Cc1ccc([C@H]2C(=O)N[C@H]2OC(F)(F)F)cc1: 4.2
N#Cc1ccc([C@H]2C(=O)N[C@@H]2OC(F)(F)F)cc1: 0.0

C15H13NO2 (±1.2 kJ/mol):

O=C(Cc1ccccc1)O/N=C\c1ccccc1: 6.1
O=C(Cc1ccccc1)O/N=C/c1ccccc1: 0.0

C8H6N2 (±1.9 kJ/mol):

C=Cc1ccc(C#N)nc1: 12.8
C=Cc1ccnc(C#N)c1: 12.0
C=Cc1cc(C#N)ccn1: 4.0
C=Cc1ccc(C#N)cn1: 0.0

C11H11FO3 (±3 kJ/mol):

O=C(/C=C/[C@H](O)c1ccc(F)cc1)CO: 93.5
O=C(O)C[C@H](O)/C=C/c1ccc(F)cc1: 0.0

C10H13N (±2 kJ/mol):

c1ccc(NCC2CC2)cc1: 47.4
NCc1cccc(C2CC2)c1: 36.5
C=Cc1cccc(CCN)c1: 0.0

C5H9NO2 (±0.8 kJ/mol):

CC/N=C\CC(=O)O: 20.5
CC/N=C/CC(=O)O: 0.0